# Effects of one substituent (calculated, gas phase, 298.15 K, ±2 kJ/mol)

## Deprotonation enthalpy

{"substituent": "carbamoyl", "molecule": "CC(=O)COC(=O)C(N)C(N)=O", "product": "CC(=O)[CH-]OC(=O)C(N)C(N)=O", "deprotonation_enthalpy_kj_per_mol": 1434.5}
{"substituent": "carboxy", "molecule": "CC(=O)COC(=O)C(N)C(=O)O", "product": "CC(=O)[CH-]OC(=O)C(N)C(=O)O", "deprotonation_enthalpy_kj_per_mol": 1449.1}
{"substituent": "cyano", "molecule": "CC(=O)COC(=O)C(N)C#N", "product": "CC(=O)[CH-]OC(=O)C(N)C#N", "deprotonation_enthalpy_kj_per_mol": 1455.2}
{"substituent": "methylsulfonyl", "molecule": "CC(=O)COC(=O)C(N)S(C)(=O)=O", "product": "CC(=O)[CH-]OC(=O)C(N)S(C)(=O)=O", "deprotonation_enthalpy_kj_per_mol": 1456.1}
{"substituent": "acetyl", "molecule": "CC(=O)COC(=O)C(N)C(C)=O", "product": "CC(=O)[CH-]OC(=O)C(N)C(C)=O", "deprotonation_enthalpy_kj_per_mol": 1466.1}
{"substituent": "aminomethyl", "molecule": "CC(=O)COC(=O)C(N)CN", "product": "CC(=O)[CH-]OC(=O)C(N)CN", "deprotonation_enthalpy_kj_per_mol": 1472.1}
{"substituent": "acetoxy", "molecule": "CC(=O)COC(=O)C(N)OC(C)=O", "product": "CC(=O)[CH-]OC(=O)C(N)OC(C)=O", "deprotonation_enthalpy_kj_per_mol": 1478.5}
{"substituent": "amino", "molecule": "CC(=O)COC(=O)C(N)N", "product": "CC(=O)[CH-]OC(=O)C(N)N", "deprotonation_enthalpy_kj_per_mol": 1480.8}
{"substituent": "bromo", "molecule": "CC(=O)COC(=O)C(N)Br", "product": "CC(=O)[CH-]OC(=O)C(N)Br", "deprotonation_enthalpy_kj_per_mol": 1482.1}
{"substituent": "fluoro", "molecule": "CC(=O)COC(=O)C(N)F", "product": "CC(=O)[CH-]OC(=O)C(N)F", "deprotonation_enthalpy_kj_per_mol": 1485.5}
{"substituent": "methoxy", "molecule": "COC(N)C(=O)OCC(C)=O", "product": "COC(N)C(=O)O[CH-]C(C)=O", "deprotonation_enthalpy_kj_per_mol": 1488.6}
{"substituent": "isopropyl", "molecule": "CC(=O)COC(=O)C(N)C(C)C", "product": "CC(=O)[CH-]OC(=O)C(N)C(C)C", "deprotonation_enthalpy_kj_per_mol": 1498.6}

## Oxime formation with NO

{"substituent": "nitro", "molecule": "O=CC(CC1CC1)[N+](=O)[O-]", "product": "O=[N+]([O-])C(C=NO)CC1CC1 + O", "reaction_enthalpy_kj_per_mol": -60.5}
{"substituent": "trifluoromethoxy", "molecule": "O=CC(CC1CC1)OC(F)(F)F", "product": "ON=CC(CC1CC1)OC(F)(F)F + O", "reaction_enthalpy_kj_per_mol": -59.5}
{"substituent": "2-hydroxyethyl", "molecule": "O=CC(CCO)CC1CC1", "product": "OCCC(C=NO)CC1CC1 + O", "reaction_enthalpy_kj_per_mol": -53.1}
{"substituent": "4-methoxyphenyl", "molecule": "COc1ccc(C(C=O)CC2CC2)cc1", "product": "COc1ccc(C(C=NO)CC2CC2)cc1 + O", "reaction_enthalpy_kj_per_mol": -52.1}
{"substituent": "H", "molecule": "O=CCCC1CC1", "product": "ON=CCCC1CC1 + O", "reaction_enthalpy_kj_per_mol": -52.0}
{"substituent": "cyanomethyl", "molecule": "N#CCC(C=O)CC1CC1", "product": "N#CCC(C=NO)CC1CC1 + O", "reaction_enthalpy_kj_per_mol": -50.8}
{"substituent": "aminomethyl", "molecule": "NCC(C=O)CC1CC1", "product": "NCC(C=NO)CC1CC1 + O", "reaction_enthalpy_kj_per_mol": -49.8}